Calculated geometry (isolated molecules, Å, at the energy minimum)

29
C13H11ClN2O2
H -2.683 -2.166 2.135
C -2.289 -2.311 1.136
H 2.051 -0.455 -0.388
H -2.266 -4.623 -1.122
H 1.025 3.075 2.920
C 0.673 1.075 0.194
C -0.268 0.825 -0.975
C -1.315 -2.725 -1.349
O 0.072 2.971 -1.909
N -2.551 -3.489 0.572
C -1.051 -1.490 -0.745
C 0.163 1.661 -2.168
C 2.711 0.565 1.381
C 0.384 2.066 1.128
H 3.616 -0.013 1.493
C 1.837 0.327 0.327
C -2.055 -3.667 -0.660
H -0.947 -2.940 -2.344
C -1.559 -1.289 0.541
C 2.407 1.558 2.303
H -1.266 1.181 -0.689
H -1.378 -0.375 1.086
N -0.301 -0.544 -1.403
H 0.382 3.435 -2.698
H -0.521 2.651 1.030
H -0.137 -0.678 -2.388
O 0.537 1.211 -3.219
C 1.247 2.313 2.188
Cl 3.485 1.853 3.623

Structure: O=C(O)[C@@H](Nc1ccncc1)c1ccc(Cl)cc1

15
C2H6BNO5
C -0.382 0.175 -0.546
O 1.350 -0.197 -2.194
H 1.151 -0.031 3.597
H -1.565 -0.149 1.667
H -0.877 -1.696 -0.495
O -1.358 -0.863 -0.519
H -0.965 1.084 -0.398
O -0.901 0.056 2.330
C 0.254 0.224 -1.932
B 0.374 0.028 1.830
H 1.558 -0.141 0.063
H -0.132 0.716 -3.687
O 1.437 0.018 2.685
O -0.576 0.764 -2.831
N 0.633 0.011 0.430

Structure: O=C(O)[C@@H](O)NB(O)O

16
C4H7NO4
O -0.592 -1.239 -1.125
C -1.937 1.096 0.466
O 1.937 -1.672 -1.847
O -0.805 1.985 0.632
H -2.049 0.683 -0.527
H 0.267 0.637 -1.082
H 0.217 -1.038 1.280
N 0.281 -0.148 0.800
H -2.840 1.424 0.963
H -0.821 0.741 2.336
C 0.369 -0.351 -0.622
H 2.337 0.172 0.452
C 1.765 -0.867 -0.973
H -0.122 -1.814 -1.745
O 2.756 -0.335 -0.262
C -0.763 0.726 1.254

Structure: O=C(O)[C@@H](O)N[C@@H]1CO1